Bond dissociation enthalpy by substituent (calculated, isolated molecules, 298.15 K, ±1.6 kJ/mol)

| substituent | molecule | product | bond dissociation enthalpy (kJ/mol) |
| --- | --- | --- | --- |
| amino | CCCCN | C[CH]CCN + [H] | 411 |
| cyclopropyl | CCCCC1CC1 | C[CH]CCC1CC1 + [H] | 413 |
| H | CCCC (butane) | C[CH]CC + [H] | 413 |
| aminomethyl | CCCCCN | C[CH]CCCN + [H] | 413 |
| nitro | CCCC[N+](=O)[O-] | C[CH]CC[N+](=O)[O-] + [H] | 415 |